Bond lengths and angles, computed (gas phase, atoms numbered as in the SMILES, hydrogens last)

NCC/N=C\CF

| bond | length (Å) |
| --- | --- |
| N1-C2 | 1.458 |
| C2-C3 | 1.513 |
| C3-N4 | 1.461 |
| N4=C5 | 1.268 |
| C5-C6 | 1.501 |
| C6-F7 | 1.382 |

| angle | value (degrees) |
| --- | --- |
| N1-C2-C3 | 108.8 |
| C2-C3-N4 | 109.3 |
| C3-N4-C5 | 117.5 |
| N4-C5-C6 | 125.8 |
| C5-C6-F7 | 109.4 |

NCC/N=C\Cl

| bond | length (Å) |
| --- | --- |
| N1-C2 | 1.458 |
| C2-C3 | 1.512 |
| C3-N4 | 1.457 |
| N4=C5 | 1.249 |
| C5-Cl6 | 1.759 |

| angle | value (degrees) |
| --- | --- |
| N1-C2-C3 | 109.3 |
| C2-C3-N4 | 109.4 |
| C3-N4-C5 | 120.8 |
| N4-C5-Cl6 | 125.4 |

NCC/N=C\c1cccs1

| bond | length (Å) |
| --- | --- |
| N1-C2 | 1.458 |
| C2-C3 | 1.514 |
| C3-N4 | 1.453 |
| N4=C5 | 1.275 |
| C5-C6 | 1.463 |
| C6:C7 | 1.380 |
| C7:C8 | 1.416 |
| C8:C9 | 1.368 |
| C9:S10 | 1.702 |
| S10:C6 | 1.728 |

| angle | value (degrees) |
| --- | --- |
| N1-C2-C3 | 109.0 |
| C2-C3-N4 | 109.1 |
| C3-N4-C5 | 120.4 |
| N4-C5-C6 | 130.5 |
| C5-C6-C7 | 133.6 |
| C5-C6-S10 | 116.2 |
| C7-C6-S10 | 110.2 |
| C6-C7-C8 | 112.9 |
| C7-C8-C9 | 112.6 |
| C8-C9-S10 | 111.7 |
| C9-S10-C6 | 92.6 |